Calculated electron affinities of radicals (gas phase, 298.15 K, ±0.02 eV)

{"radical": "[C]#Cc1cocc1C=C", "anion": "[C-]#Cc1cocc1C=C", "electron_affinity_ev": 3.170}
{"radical": "[C]#Cc1cocc1CN", "anion": "[C-]#Cc1cocc1CN", "electron_affinity_ev": 3.256}
{"radical": "C#Cc1cocc1C[NH]", "anion": "C#Cc1cocc1C[NH-]", "electron_affinity_ev": 0.960}
{"radical": "[C]#Cc1cocc1CO", "anion": "[C-]#Cc1cocc1CO", "electron_affinity_ev": 3.417}
{"radical": "C#Cc1cocc1C[O]", "anion": "C#Cc1cocc1C[O-]", "electron_affinity_ev": 2.185}
{"radical": "[C]#Cc1cocc1Cc1ccccc1", "anion": "[C-]#Cc1cocc1Cc1ccccc1", "electron_affinity_ev": 3.213}
{"radical": "[C]#Cc1cocc1F", "anion": "[C-]#Cc1cocc1F", "electron_affinity_ev": 3.258}
{"radical": "[C]#Cc1cocc1N(C)C", "anion": "[C-]#Cc1cocc1N(C)C", "electron_affinity_ev": 3.056}